Geometry (calculated, gas phase, Å, at the energy minimum)

CNc1cnoc1S(=O)(=O)[C@H]1N[C@H](F)C[C@@H](OC)S1, C9H14FN3O4S2

33
CNc1cnoc1S(=O)(=O)[C@H]1N[C@H](F)C[C@@H](OC)S1 C9H14FN3O4S2
H 2.14 1.75 -1.16
C 2.72 -0.15 -1.29
N 2.91 1.15 -0.91
C -0.87 -0.86 -0.38
H -3.79 1.87 -0.04
N -0.32 -0.24 0.78
N 3.16 -2.35 -1.68
S -2.67 -0.61 -0.65
C -3.10 -0.42 1.12
H 4.65 1.68 -2.02
H 4.92 1.19 -0.33
H -3.82 2.73 1.51
S -0.03 -0.21 -1.83
H 4.20 2.75 -0.68
O -0.66 -0.78 -2.97
H -0.65 -1.93 -0.37
H -0.72 0.09 2.75
F 0.04 -1.74 2.47
O -3.00 0.89 1.60
H -2.18 -2.30 1.59
O 1.82 -2.12 -1.89
H -2.61 -1.33 3.00
C 4.24 1.72 -1.00
H 4.75 -1.15 -1.12
H -4.97 1.41 1.21
O 0.08 1.22 -1.66
C 3.69 -1.20 -1.33
C -3.95 1.77 1.03
H -4.14 -0.77 1.17
H -0.41 0.77 0.71
C -0.80 -0.73 2.03
C 1.58 -0.80 -1.66
C -2.21 -1.29 1.99

Rotational constants (GHz): 0.539, 0.209, 0.199

CNc1cnoc1S(=O)(=O)[C@H]1N[C@@H](F)C[C@@H](OC)S1, C9H14FN3O4S2

33
CNc1cnoc1S(=O)(=O)[C@H]1N[C@@H](F)C[C@@H](OC)S1 C9H14FN3O4S2
H -0.65 -2.30 -0.07
H 2.65 2.96 -0.98
H 1.13 -1.60 -3.10
H -1.07 -1.53 -2.17
O 1.02 0.94 1.20
O -1.06 -1.93 2.49
C 2.10 -0.09 -1.94
N -2.43 -1.94 2.58
C 0.86 -0.68 -2.57
C 2.96 1.93 -1.09
H -3.89 1.79 1.48
O 1.83 1.22 -1.58
H 0.47 0.04 -3.29
C -0.68 -0.69 2.06
N -1.83 1.41 1.46
H 1.49 -2.53 0.83
H 3.27 1.54 -0.13
S 0.98 -0.42 1.65
F -0.85 0.16 -1.13
C -1.77 0.11 1.86
H -0.97 1.72 1.04
C -3.04 1.86 0.80
C 1.24 -1.62 0.27
H 2.93 -0.13 -2.65
H -3.27 1.29 -0.10
H 3.78 1.86 -1.80
N 0.12 -1.90 -0.57
C -0.27 -1.03 -1.62
H -2.92 2.91 0.53
O 1.86 -0.87 2.69
H -3.90 -0.55 2.23
S 2.75 -1.19 -0.61
C -2.85 -0.75 2.23

Rotational constants (GHz): 0.524, 0.281, 0.253

CNc1cnsc1C, C5H8N2S

16
CNc1cnsc1C C5H8N2S
H -0.85 -2.42 0.84
N -0.34 0.09 -1.08
S 0.54 0.22 2.68
C 1.09 1.29 0.58
H -2.17 -1.25 0.85
H -1.49 -1.82 2.37
H 1.47 0.34 -2.19
C -0.26 -0.42 1.31
C 0.15 0.29 0.21
H 0.39 1.74 -2.13
H 1.57 1.98 -0.09
H -0.60 -0.87 -1.24
N 1.39 1.37 1.87
H -0.05 0.36 -3.12
C 0.42 0.65 -2.18
C -1.25 -1.54 1.35

Rotational constants (GHz): 2.933, 1.467, 0.994

CNc1cocc1C(=O)Nc1nn[nH]n1, C7H8N6O2

23
CNc1cocc1C(=O)Nc1nn[nH]n1 C7H8N6O2
C 1.55 1.03 0.46
C -0.47 -0.42 -0.19
H 0.55 -1.36 2.52
N -1.47 -1.19 0.37
H 1.09 1.42 -1.43
H 2.60 3.18 -1.82
N -4.46 -2.67 -0.41
N 1.53 1.85 -0.64
N -2.78 -1.77 -1.58
N -3.96 -2.37 -1.58
H -1.51 -1.25 1.38
C 0.94 -0.54 1.94
H -4.45 -2.58 -2.44
C -2.57 -1.70 -0.27
H 2.86 3.36 -0.09
H 3.25 1.63 1.80
H 3.63 2.02 -0.95
C 2.72 2.63 -0.89
N -3.57 -2.24 0.46
C 0.59 -0.02 0.73
C 2.39 1.04 1.54
O -0.46 -0.11 -1.37
O 2.01 0.08 2.45

Rotational constants (GHz): 1.570, 0.291, 0.249

CNc1cscc1C, C6H9NS

17
CNc1cscc1C C6H9NS
C -1.03 0.46 -0.54
C 0.69 -0.91 -1.33
H 2.75 -0.38 0.60
C -1.79 1.24 0.48
H -2.69 1.68 0.04
H 0.53 0.54 1.57
H 1.98 -1.93 0.98
H -2.09 0.60 1.31
H 2.30 -0.78 2.27
H 1.57 -1.52 -1.38
C 2.00 -0.87 1.23
H -1.19 2.06 0.89
H -2.22 0.76 -2.35
C -1.37 0.32 -1.86
N 0.67 -0.32 1.06
C 0.17 -0.27 -0.24
S -0.28 -0.67 -2.72

Rotational constants (GHz): 2.504, 1.528, 0.962

CNc1cscc1N[C@H]1C[C@](OC)(S(C)(=O)=O)CCN1, C12H21N3O3S2

41
CNc1cscc1N[C@H]1C[C@](OC)(S(C)(=O)=O)CCN1 C12H21N3O3S2
N -0.72 0.59 -1.18
C -1.97 2.16 -2.58
C -0.12 0.34 0.11
H -0.29 -1.79 -0.05
H 0.22 -4.04 2.21
N -1.51 1.52 -3.73
C 3.15 -2.93 1.80
H 0.55 2.24 0.32
C -2.08 2.48 -0.28
H -1.94 2.36 0.79
H -0.01 0.61 -1.90
O 1.98 -2.59 1.04
S 0.24 -1.75 2.79
N 0.94 1.31 0.38
H 2.71 -0.41 2.69
S -3.07 3.73 -0.89
H -3.18 1.89 -5.00
C -0.54 -3.28 2.37
H -1.69 1.34 -5.79
H 3.04 -0.23 0.96
C 0.49 -1.05 0.11
H 2.95 -2.95 2.87
C 1.32 -1.39 1.35
O 1.09 -1.99 3.92
H 3.43 -3.92 1.46
C -1.55 1.72 -1.28
H -3.26 3.78 -3.32
O -0.79 -0.75 2.90
H -1.17 -3.15 1.50
H 2.28 1.90 1.86
C 1.55 1.11 1.69
H 1.19 -1.12 -0.73
C -2.08 1.95 -4.98
C 2.25 -0.24 1.72
H -1.80 2.99 -5.17
H -1.54 0.51 -3.61
H 3.96 -2.24 1.59
H 0.81 1.16 2.51
H -1.15 -3.52 3.24
H -0.92 0.39 0.86
C -2.80 3.25 -2.51

Rotational constants (GHz): 0.604, 0.137, 0.128